Computed bond dissociation enthalpies of CC(=O)Oc1nc(C(C)(C)C)co1 (isolated molecules, 298.15 K, from a machine-learned potential, ±0.02 eV)

| bond | radicals formed | bond dissociation enthalpy (eV) |
| --- | --- | --- |
| C-H | CC(=O)Oc1nc(C(C)(C)C)[c]o1 + hydrogen atom ([H]) | 5.266 |
| C-C | CC(=O)Oc1n[c]co1 + tert-butyl radical (C[C](C)C) | 4.751 |
| C-O | CC([O])=O + CC(C)(C)c1co[c]n1 | 4.581 |
| C-H | [CH2]C(C)(C)c1coc(OC(C)=O)n1 + hydrogen atom ([H]) | 4.459 |
| C-H | [CH2]C(=O)Oc1nc(C(C)(C)C)co1 + hydrogen atom ([H]) | 4.280 |
| C-C | methyl radical ([CH3]) + CC(C)(C)c1coc(O[C]=O)n1 | 4.118 |
| C-C | C[C](C)c1coc(OC(C)=O)n1 + methyl radical ([CH3]) | 3.338 |
| C-O | acetyl radical (C[C]=O) + CC(C)(C)c1coc([O])n1 | 2.655 |